Heats of reaction, computed (gas phase, 298.15 K, machine-learned potential, ±0.03 eV):

reaction	type	reaction enthalpy (eV)	Gibbs energy of reaction (eV)
O=C=C(CC(F)(F)F)C(F)F + C -> CC(=C=O)CC(F)(F)F + FCF	exchange of groups with methane	0.265	0.182
O=C=C(CC(F)(F)F)C(F)F + C -> CC(=C=O)C(F)F + CC(F)(F)F	exchange of groups with methane	-0.049	-0.135
O=C=C(CC1CC1)c1cccs1 + O[N+](=O)[O-] -> O=C=C(CC1CC1)c1cc([N+](=O)[O-])cs1 + O	nitration of the aromatic ring with nitric acid	-1.265	-1.199
O=C=C(CC1CC1)c1cccs1 + C -> CCC1CC1 + O=C=Cc1cccs1	exchange of groups with methane	0.190	0.087
O=C=C(CC1CO1)C(=O)O + CN -> CNC(=O)C(=C=O)CC1CO1 + O	condensation of the acid with methylamine	-0.253	-0.218
O=C=C(CC1CO1)C(=O)O + ClCl -> O=C=C(CC1OC1Cl)C(=O)O + Cl	chlorination of a saturated carbon	-1.291	-1.275
O=C=C(CCCl)c1ccncc1 + O[N+](=O)[O-] -> O=C=C(CCCl)c1ccncc1[N+](=O)[O-] + O	nitration of the aromatic ring with nitric acid	-1.090	-0.988
O=C=C(CCCl)c1ccncc1 + ClCl -> O=C=C(c1ccncc1)C(Cl)CCl + Cl	chlorination of a saturated carbon	-1.220	-1.185